**Bond strengths, calculated (isolated molecules, 298.15 K, from a machine-learned potential, ±0.4 kcal/mol)**

NC(=O)CC=CC=O

| bond | radicals formed | bond dissociation enthalpy (kcal/mol) |
| --- | --- | --- |
| C-C | N[C]=O + [CH2]C=CC=O | 69.7 |
| C-H | NC(=O)[CH]C=CC=O + [H] (hydrogen atom) | 81.9 |
| C-H | NC(=O)CC=C[C]=O + [H] (hydrogen atom) | 90.7 |
| C-C | [CH]=CCC(N)=O + [CH]=O (formyl radical) | 97.8 |
| C-C | [CH2]C(N)=O + [CH]=CC=O | 98.8 |
| C-N | [NH2] (amino radical) + O=[C]CC=CC=O | 99.2 |
| C-H | NC(=O)C[C]=CC=O + [H] (hydrogen atom) | 107.4 |
| C-H | NC(=O)CC=[C]C=O + [H] (hydrogen atom) | 109.2 |
| N-H | [NH]C(=O)CC=CC=O + [H] (hydrogen atom) | 112.4 |

NC(=O)CC=CCO

| bond | radicals formed | bond dissociation enthalpy (kcal/mol) |
| --- | --- | --- |
| C-C | N[C]=O + [CH2]C=CCO | 73.9 |
| C-H | NC(=O)CC=C[CH]O + [H] (hydrogen atom) | 77.3 |
| C-O | [CH2]C=CCC(N)=O + [OH] (hydroxyl radical) | 80.2 |
| C-H | NC(=O)[CH]C=CCO + [H] (hydrogen atom) | 83.3 |
| C-C | [CH2]C(N)=O + [CH]=CCO | 99.2 |
| C-C | [CH]=CCC(N)=O + [CH2]O | 99.5 |
| C-N | [NH2] (amino radical) + O=[C]CC=CCO | 100.1 |
| O-H | NC(=O)CC=CC[O] + [H] (hydrogen atom) | 106.7 |
| C-H | NC(=O)C[C]=CCO + [H] (hydrogen atom) | 107.3 |
| C-H | NC(=O)CC=[C]CO + [H] (hydrogen atom) | 107.6 |
| N-H | [NH]C(=O)CC=CCO + [H] (hydrogen atom) | 113.5 |

NC(=O)CC=CCl

| bond | radicals formed | bond dissociation enthalpy (kcal/mol) |
| --- | --- | --- |
| C-C | N[C]=O + [CH2]C=CCl | 71.6 |
| C-H | NC(=O)[CH]C=CCl + [H] (hydrogen atom) | 82.7 |
| C-Cl | [CH]=CCC(N)=O + [Cl] (chlorine atom) | 96.2 |
| C-C | [CH2]C(N)=O + [CH]=CCl | 99.3 |
| C-N | [NH2] (amino radical) + O=[C]CC=CCl | 99.5 |
| C-H | NC(=O)C[C]=CCl + [H] (hydrogen atom) | 109.1 |
| C-H | NC(=O)CC=[C]Cl + [H] (hydrogen atom) | 110.1 |
| N-H | [NH]C(=O)CC=CCl + [H] (hydrogen atom) | 112.5 |

NC(=O)CC=CO

| bond | radicals formed | bond dissociation enthalpy (kcal/mol) |
| --- | --- | --- |
| C-C | N[C]=O + [CH2]C=CO | 75.3 |
| C-H | NC(=O)[CH]C=CO + [H] (hydrogen atom) | 75.7 |
| O-H | NC(=O)CC=C[O] + [H] (hydrogen atom) | 84.4 |
| C-N | [NH2] (amino radical) + O=[C]CC=CO | 102.1 |
| C-C | [CH2]C(N)=O + [CH]=CO | 102.9 |
| C-H | NC(=O)CC=[C]O + [H] (hydrogen atom) | 109.2 |
| C-H | NC(=O)C[C]=CO + [H] (hydrogen atom) | 112.2 |
| C-O | [CH]=CCC(N)=O + [OH] (hydroxyl radical) | 113.9 |
| N-H | [NH]C(=O)CC=CO + [H] (hydrogen atom) | 114.3 |

NC=CCC(F)(F)F

| bond | radicals formed | bond dissociation enthalpy (kcal/mol) |
| --- | --- | --- |
| C-C | [CH2]C=CN + F[C](F)F | 84.6 |
| C-H | NC=C[CH]C(F)(F)F + [H] (hydrogen atom) | 85.5 |
| N-H | [NH]C=CCC(F)(F)F + [H] (hydrogen atom) | 88.0 |
| C-N | [NH2] (amino radical) + [CH]=CCC(F)(F)F | 103.6 |
| C-C | [CH]=CN + [CH2]C(F)(F)F | 106.0 |
| C-H | N[C]=CCC(F)(F)F + [H] (hydrogen atom) | 107.0 |
| C-H | NC=[C]CC(F)(F)F + [H] (hydrogen atom) | 112.3 |
| C-F | NC=CC[C](F)F + [F] (fluorine atom) | 127.9 |

NC=CCC1CC1

| bond | radicals formed | bond dissociation enthalpy (kcal/mol) |
| --- | --- | --- |
| C-C | [CH2]C=CN + [CH]1CC1 | 80.6 |
| C-H | NC=C[CH]C1CC1 + [H] (hydrogen atom) | 82.0 |
| N-H | [NH]C=CCC1CC1 + [H] (hydrogen atom) | 86.1 |
| C-C | [CH]=CN + [CH2]C1CC1 | 98.7 |
| C-N | [NH2] (amino radical) + [CH]=CCC1CC1 | 101.5 |
| C-H | NC=CC[C]1CC1 + [H] (hydrogen atom) | 105.7 |
| C-H | N[C]=CCC1CC1 + [H] (hydrogen atom) | 106.7 |
| C-H | NC=CCC1[CH]C1 + [H] (hydrogen atom) | 108.4 |
| C-H | NC=[C]CC1CC1 + [H] (hydrogen atom) | 110.4 |